Bond dissociation enthalpy by substituent (computed, gas phase, 298.15 K, ±0.5 kcal/mol)

substituent	molecule	product	bond dissociation enthalpy (kcal/mol)
silyl	O=CCC([SiH3])CC1CC1	[CH]=O + [CH2]C([SiH3])CC1CC1	81.3
2-thienyl	O=CCC(CC1CC1)c1cccs1	[CH]=O + [CH2]C(CC1CC1)c1cccs1	83.6
methyl	CC(CC=O)CC1CC1	[CH2]C(C)CC1CC1 + [CH]=O	84.2
cyclopropyl	O=CCC(CC1CC1)C1CC1	[CH]=O + [CH2]C(CC1CC1)C1CC1	84.3
amino	NC(CC=O)CC1CC1	[CH2]C(N)CC1CC1 + [CH]=O	85.0

substituent	molecule	product	bond dissociation enthalpy (kcal/mol)
hydroxymethyl	CC(CCl)CCO	CC([CH]Cl)CCO + [H]	97.8
methylsulfonyl	CC(CCl)CS(C)(=O)=O	CC([CH]Cl)CS(C)(=O)=O + [H]	97.9
vinyl	C=CCC(C)CCl	C=CCC(C)[CH]Cl + [H]	98.1
fluoro	CC(CF)CCl	CC([CH]Cl)CF + [H]	98.2
carboxy	CC(CCl)CC(=O)O	CC([CH]Cl)CC(=O)O + [H]	98.4

substituent	molecule	product	bond dissociation enthalpy (kcal/mol)
cyano	N#CCC(O)CF	[CH2]C#N + O[CH]CF	79.6
methylthio	CSCC(O)CF	[CH2]SC + O[CH]CF	79.7
nitroamino	O=[N+]([O-])NCC(O)CF	[CH2]N[N+](=O)[O-] + O[CH]CF	81.7
methoxy	COCC(O)CF	[CH2]OC + O[CH]CF	84.0
ethyl	CCCC(O)CF	[CH2]CC + O[CH]CF	86.9